# Electron affinities of radicals (computed, isolated molecules, 298.15 K, machine-learned potential, ±2 kJ/mol)

radical: anion; electron affinity (kJ/mol)
[CH2]C(=O)NCC=CSC: [CH2-]C(=O)NCC=CSC; 159
CSC=C[CH]C=O: CSC=C[CH-]C=O; 193
CSC=CC[N]C(C)=O: CSC=CC[N-]C(C)=O; 275